Computed torsional profiles of N#Cc1ccc(C(=O)C=O)cc1 (isolated molecules, the rest relaxed at each angle, atoms numbered as in the SMILES, hydrogens last, machine-learned potential, ±0.4 kJ/mol):

C5-C6-C7-O8 angle (degrees),energy (kJ/mol)
-165,0
-150,2
-135,6
-120,12
-105,19
-90,22
-75,19
-60,13
-45,7
-30,2
-15,0
0,0
15,0
30,2
45,7
60,13
75,19
90,22
105,19
120,12
135,6
150,2
165,0
180,0